# Geometry of C[S@](=O)C1=C[C@@H]1C=O, C5H6O2S, calculated (gas phase, Å, at the energy minimum)

14
C[S@](=O)C1=C[C@@H]1C=O
H 1.5414 1.5558 2.2403
H 0.3096 0.2838 2.0058
H -0.3035 -2.3116 -0.7595
C -0.0955 -0.3329 -1.8429
H 0.1768 1.8472 1.1229
C -1.8478 -0.9548 -0.0513
C 0.5134 -0.1974 -0.7134
S 1.8665 0.4430 0.1989
H -2.1217 0.1192 -0.0510
O -2.5478 -1.7836 0.4778
C 0.8523 1.1009 1.5337
O 2.4282 1.5858 -0.5385
C -0.5705 -1.2598 -0.7397
H -0.2012 -0.0955 -2.8830

Rotational constants (GHz): 3.751, 0.991, 0.841